Proton affinities of FC(F)(F)OC1CCC(Oc2ccccc2)C1, computed (gas phase, 298.15 K, ±0.6 kcal/mol)

ion formed: atom | proton affinity (kcal/mol)
FC(F)(F)OC1CCC([OH+]c2ccccc2)C1: O | 199.9